Proton affinities (calculated, gas phase, 298.15 K, ±0.5 kcal/mol):

CC(C)(C(=O)O)c1nnno1:

ion formed,atom,proton affinity (kcal/mol)
CC(C)(C(=O)O)c1[nH+]nno1,N,202.9
CC(C)(C(O)=[OH+])c1nnno1,O,196.4
CC(C)(C(=O)O)c1n[nH+]no1,N,188.1
CC(C)(C(=O)O)c1nn[nH+]o1,N,177.7

NCc1cccc(Br)c1:

ion formed,atom,proton affinity (kcal/mol)
[NH3+]Cc1cccc(Br)c1,N,217.4

CP(C)c1ccc[nH]1:

ion formed,atom,proton affinity (kcal/mol)
C[PH+](C)c1ccc[nH]1,P,228.0

NCC1CC(CO)CO1:

ion formed,atom,proton affinity (kcal/mol)
[NH3+]CC1CC(CO)CO1,N,232.0